## Proton affinities (computed, isolated molecules, 298.15 K, machine-learned potential, ±2 kJ/mol)

### c1ccc(-c2cnco2)cc1

ion formed,atom,proton affinity (kJ/mol)
c1ccc(-c2c[nH+]co2)cc1,N,902.0

### c1ccc(Cc2cnco2)cc1

ion formed,atom,proton affinity (kJ/mol)
c1ccc(Cc2c[nH+]co2)cc1,N,909.7